Conformers of CP(C)[C@H]1[C@H]2CNCC[C@H]2CS[C@H]1F (calculated, isolated molecules, atoms numbered as in the SMILES, hydrogens last, ±0.4 kJ/mol):

{"conformer": "1", "shape": "C1-P2-C4-C5 72°", "relative_energy_kj_per_mol": 0.00}
{"conformer": "2", "shape": "C1-P2-C4-C5 -96°", "relative_energy_kj_per_mol": 2.98}
{"conformer": "3", "shape": "C1-P2-C4-C5 -62°", "relative_energy_kj_per_mol": 8.38}
{"conformer": "4", "shape": "C1-P2-C4-C5 -94°", "relative_energy_kj_per_mol": 8.82}
{"conformer": "5", "shape": "C1-P2-C4-C5 -97°", "relative_energy_kj_per_mol": 9.68}